Reaction thermochemistry (calculated, gas phase, 298.15 K, from a machine-learned potential, ±0.9 kcal/mol)

| reaction | ΔH (kcal/mol) | Gibbs energy of reaction (kcal/mol) |
| --- | --- | --- |
| CN(C)c1cccc(C(=O)OCC2CC2)c1 + water (O) = CN(C)c1cccc(C(=O)O)c1 + hydroxymethylcyclopropane (OCC1CC1) | 4.1 | 2.0 |
| CN(C)c1cccc(C(=O)OCC2CC2)c1 + chlorine (ClCl) = CN(CCl)c1cccc(C(=O)OCC2CC2)c1 + hydrogen chloride (Cl) | -33.1 | -32.3 |